# Computed deprotonation enthalpies (isolated molecules, 298.15 K, from a machine-learned potential, ±0.5 kcal/mol)

## CCNNc1ccsn1

| ion formed | atom | deprotonation enthalpy (kcal/mol) |
| --- | --- | --- |
| CCN[N-]c1ccsn1 | N | 356.6 |
| CC[N-]Nc1ccsn1 | N | 375.6 |

## CCNNc1nnns1

| ion formed | atom | deprotonation enthalpy (kcal/mol) |
| --- | --- | --- |
| CCN[N-]c1nnns1 | N | 336.2 |
| CC[N-]Nc1nnns1 | N | 357.3 |

## CCNc1c[nH]cn1

| ion formed | atom | deprotonation enthalpy (kcal/mol) |
| --- | --- | --- |
| CCNc1c[n-]cn1 | N | 351.1 |
| CC[N-]c1c[nH]cn1 | N | 375.2 |